Reaction thermochemistry (calculated, isolated molecules, 298.15 K, ±4 kJ/mol)

{"reaction": "N#Cc1ccc(C2CCC(C=O)C2)cc1 + chlorine, ClCl → N#Cc1ccc(C2CC(Cl)C(C=O)C2)cc1 + hydrogen chloride, Cl", "type": "chlorination of a saturated carbon", "delta_h_kj_per_mol": -124.1}
{"reaction": "N#Cc1ccc(C2CCC(CO)C2)cc1 + methane, C → CC1CCC(c2ccc(C#N)cc2)C1 + methanol, CO", "type": "exchange of groups with methane", "delta_h_kj_per_mol": 26.1}
{"reaction": "(4-cyanophenyl)cyclopentane, N#Cc1ccc(C2CCCC2)cc1 + nitric acid, O[N+](=O)[O-] → N#Cc1ccc(C2CCCC2)cc1[N+](=O)[O-] + water, O", "type": "nitration of the aromatic ring with nitric acid", "delta_h_kj_per_mol": -100.6}